Bond dissociation enthalpies, calculated (isolated molecules, 298.15 K, machine-learned potential, ±0.02 eV)

**C#Cc1c[nH]c(S)n1**

{"bond": "S-H", "radicals_formed": "C#Cc1c[nH]c([S])n1 + hydrogen atom ([H])", "bond_dissociation_enthalpy_ev": 3.315}
{"bond": "N-H", "radicals_formed": "C#CC1=C[N]C(S)=N1 + hydrogen atom ([H])", "bond_dissociation_enthalpy_ev": 3.701}
{"bond": "C-S", "radicals_formed": "C#Cc1c[nH][c]n1 + sulfanyl radical ([SH])", "bond_dissociation_enthalpy_ev": 3.976}
{"bond": "C-H", "radicals_formed": "C#Cc1[c][nH]c(S)n1 + hydrogen atom ([H])", "bond_dissociation_enthalpy_ev": 5.247}
{"bond": "C-H", "radicals_formed": "[C]#Cc1c[nH]c(S)n1 + hydrogen atom ([H])", "bond_dissociation_enthalpy_ev": 5.548}
{"bond": "C-C", "radicals_formed": "[C]#C + Sc1n[c]c[nH]1", "bond_dissociation_enthalpy_ev": 6.266}

**C#Cc1c[nH]c(SC)n1**

{"bond": "C-S", "radicals_formed": "C#Cc1c[nH]c([S])n1 + methyl radical ([CH3])", "bond_dissociation_enthalpy_ev": 2.821}
{"bond": "N-H", "radicals_formed": "C#CC1=C[N]C(SC)=N1 + hydrogen atom ([H])", "bond_dissociation_enthalpy_ev": 3.670}
{"bond": "C-S", "radicals_formed": "C#Cc1c[nH][c]n1 + C[S]", "bond_dissociation_enthalpy_ev": 3.993}
{"bond": "C-H", "radicals_formed": "C#Cc1c[nH]c(S[CH2])n1 + hydrogen atom ([H])", "bond_dissociation_enthalpy_ev": 4.154}
{"bond": "C-H", "radicals_formed": "C#Cc1[c][nH]c(SC)n1 + hydrogen atom ([H])", "bond_dissociation_enthalpy_ev": 5.253}
{"bond": "C-H", "radicals_formed": "[C]#Cc1c[nH]c(SC)n1 + hydrogen atom ([H])", "bond_dissociation_enthalpy_ev": 5.500}
{"bond": "C-C", "radicals_formed": "[C]#C + CSc1n[c]c[nH]1", "bond_dissociation_enthalpy_ev": 6.269}

**C#Cc1nc(-c2ccccc2)c[nH]1**

{"bond": "N-H", "radicals_formed": "C#CC1=NC(c2ccccc2)=C[N]1 + hydrogen atom ([H])", "bond_dissociation_enthalpy_ev": 3.846}
{"bond": "C-H", "radicals_formed": "C#Cc1nc(-c2[c]cccc2)c[nH]1 + hydrogen atom ([H])", "bond_dissociation_enthalpy_ev": 4.857}
{"bond": "C-H", "radicals_formed": "C#Cc1nc(-c2c[c]ccc2)c[nH]1 + hydrogen atom ([H])", "bond_dissociation_enthalpy_ev": 4.879}
{"bond": "C-H", "radicals_formed": "C#Cc1nc(-c2cc[c]cc2)c[nH]1 + hydrogen atom ([H])", "bond_dissociation_enthalpy_ev": 4.896}
{"bond": "C-H", "radicals_formed": "C#Cc1nc(-c2ccccc2)[c][nH]1 + hydrogen atom ([H])", "bond_dissociation_enthalpy_ev": 5.196}
{"bond": "C-C", "radicals_formed": "C#Cc1n[c]c[nH]1 + phenyl radical ([c]1ccccc1)", "bond_dissociation_enthalpy_ev": 5.413}
{"bond": "C-H", "radicals_formed": "[C]#Cc1nc(-c2ccccc2)c[nH]1 + hydrogen atom ([H])", "bond_dissociation_enthalpy_ev": 5.467}
{"bond": "C-C", "radicals_formed": "[C]#C + [c]1nc(-c2ccccc2)c[nH]1", "bond_dissociation_enthalpy_ev": 6.206}

**C#Cc1nc(C#N)c[nH]1**

{"bond": "N-H", "radicals_formed": "C#CC1=NC(C#N)=C[N]1 + hydrogen atom ([H])", "bond_dissociation_enthalpy_ev": 4.152}
{"bond": "C-H", "radicals_formed": "C#Cc1nc(C#N)[c][nH]1 + hydrogen atom ([H])", "bond_dissociation_enthalpy_ev": 5.279}
{"bond": "C-H", "radicals_formed": "[C]#Cc1nc(C#N)c[nH]1 + hydrogen atom ([H])", "bond_dissociation_enthalpy_ev": 5.681}
{"bond": "C-C", "radicals_formed": "C#Cc1n[c]c[nH]1 + [C]#N", "bond_dissociation_enthalpy_ev": 5.956}
{"bond": "C-C", "radicals_formed": "[C]#C + N#Cc1c[nH][c]n1", "bond_dissociation_enthalpy_ev": 6.212}